## Computed heats of reaction (gas phase, 298.15 K, machine-learned potential, ±0.7 kcal/mol)

reaction: heat of reaction (kcal/mol) | Gibbs energy of reaction (kcal/mol)
COC(CO)CC1CCC1 -> C=C(CC1CCC1)OC + water, O: 3.3 | -7.7
COC(CO)CC1CCC1 -> COC(C=O)CC1CCC1 + hydrogen, [H][H]: 19.1 | 10.0
COC(CO)CC1CCC1 + methane, C -> ethylcyclobutane, CCC1CCC1 + COCCO: 5.4 | 3.1
COC(CO)CC1CCC1 + chlorine, ClCl -> COC(CO)CC1CC(Cl)C1 + hydrogen chloride, Cl: -31.9 | -31.3
COC(CO)CC1CCC1 + hydrogen, [H][H] -> CCC(C)CC(CO)OC: -34.3 | -26.8
COC(CO)CC1CCC1 + hydrogen, [H][H] -> CCCCCC(CO)OC: -33.0 | -26.4
COC(CO)CC1CCC1 + methane, C -> methanol, CO + COC(C)CC1CCC1: 6.3 | 3.9
COC(CO)CC1CCC1 + chlorine, ClCl -> COC(CO)C(Cl)C1CCC1 + hydrogen chloride, Cl: -29.1 | -28.9
CCOC1C(Cl)CCCN1CO -> CCOC1=CCCCN1CO + hydrogen chloride, Cl: 10.8 | -0.4
CCOC1C(Cl)CCCN1CO -> CCOC1C(Cl)CCCN1C=O + hydrogen, [H][H]: 1.0 | -7.9
CCOC1C(Cl)CCCN1CO + chlorine, ClCl -> CCOC1(Cl)C(Cl)CCCN1CO + hydrogen chloride, Cl: -34.1 | -33.3
CCOC1C(Cl)CCCN1CO -> CCOC1C=CCCN1CO + hydrogen chloride, Cl: 17.7 | 6.3
CCOC1C(Cl)CCCN1CO + water, O -> CCOC1C(O)CCCN1CO + hydrogen chloride, Cl: 3.6 | 4.5
CCOC1C(Cl)CCCN1CO + chlorine, ClCl -> CCOC1N(CO)CCCC1(Cl)Cl + hydrogen chloride, Cl: -24.1 | -23.6
CCOC1C(Cl)CCCN1CO + methane, C -> ethane, CC + COC1C(Cl)CCCN1CO: 7.2 | 6.1
OCCC=Cc1cccc(C(F)(F)F)c1 + nitric acid, O[N+](=O)[O-] -> O=[N+]([O-])c1ccc(C(F)(F)F)cc1C=CCCO + water, O: -26.0 | -24.1
OCCC=Cc1cccc(C(F)(F)F)c1 + 1,3-butadiene, C=CC=C -> OCCC1CC=CCC1c1cccc(C(F)(F)F)c1: -36.2 | -20.5
OCCC=Cc1cccc(C(F)(F)F)c1 + chlorine, ClCl -> OC(Cl)CC=Cc1cccc(C(F)(F)F)c1 + hydrogen chloride, Cl: -34.4 | -33.3
OCCC=Cc1cccc(C(F)(F)F)c1 + nitric acid, O[N+](=O)[O-] -> O=[N+]([O-])c1ccc(C=CCCO)cc1C(F)(F)F + water, O: -22.0 | -20.2
OCCC=Cc1cccc(C(F)(F)F)c1 + water, O -> OCCCC(O)c1cccc(C(F)(F)F)c1: -8.1 | 4.7
OCCC=Cc1cccc(C(F)(F)F)c1 + hydrogen bromide, Br -> OCCCC(Br)c1cccc(C(F)(F)F)c1: -13.8 | -2.3
OCCC=Cc1cccc(C(F)(F)F)c1 + hydrogen bromide, Br -> OCCC(Br)Cc1cccc(C(F)(F)F)c1: -15.3 | -3.9
OCCC=Cc1cccc(C(F)(F)F)c1 -> C=CC=Cc1cccc(C(F)(F)F)c1 + water, O: 4.8 | -6.5
COCCCCc1ccccc1 + chlorine, ClCl -> COCCCCc1cccc(Cl)c1 + hydrogen chloride, Cl: -30.1 | -29.6
COCCCCc1ccccc1 + nitric acid, O[N+](=O)[O-] -> COCCCCc1ccc([N+](=O)[O-])cc1 + water, O: -31.5 | -30.0
COCCCCc1ccccc1 + methane, C -> CCCOC + ethylbenzene, CCc1ccccc1: 2.9 | -0.1
COCCCCc1ccccc1 + chlorine, ClCl -> COCCCC(Cl)c1ccccc1 + hydrogen chloride, Cl: -30.7 | -30.1
COCCCCc1ccccc1 + nitric acid, O[N+](=O)[O-] -> COCCCCc1cccc([N+](=O)[O-])c1 + water, O: -31.3 | -29.9
COCCCCc1ccccc1 + chlorine, ClCl -> COCC(Cl)CCc1ccccc1 + hydrogen chloride, Cl: -31.3 | -31.1
COCCCCc1ccccc1 + chlorine, ClCl -> COCCCCc1ccc(Cl)cc1 + hydrogen chloride, Cl: -29.8 | -29.5
COCCCCc1ccccc1 + methane, C -> CCCCc1ccccc1 + dimethyl ether, COC: 5.6 | 3.2
CC(=O)COC(=O)CC(C)=O + hydrogen cyanide, C#N -> CC(=O)COC(=O)CC(C)(O)C#N: -13.4 | -1.4
CC(=O)COC(=O)CC(C)=O + chlorine, ClCl -> CC(=O)CC(=O)OC(Cl)C(C)=O + hydrogen chloride, Cl: -25.4 | -25.3
CC(=O)COC(=O)CC(C)=O + water, O -> CC(=O)CC(=O)O + CC(=O)CO: 1.7 | -0.5
CC(=O)COC(=O)CC(C)=O + methanol, CO -> COC(C)(O)CC(=O)OCC(C)=O: -10.1 | 3.6
CC(=O)COC(=O)CC(C)=O + chlorine, ClCl -> CC(=O)COC(=O)C(Cl)C(C)=O + hydrogen chloride, Cl: -23.8 | -23.2
CC(=O)COC(=O)CC(C)=O + methanol, CO -> COC(C)(O)COC(=O)CC(C)=O: -11.2 | 2.9
CC(=O)COC(=O)CC(C)=O + methylamine, CN -> CN=C(C)COC(=O)CC(C)=O + water, O: -0.8 | 0.2
CC(=O)COC(=O)CC(C)=O + hydrogen, [H][H] -> CC(=O)CC(=O)OCC(C)O: -16.5 | -7.2
CC(=O)CNC(=O)NCC(N)=O + chlorine, ClCl -> CC(=O)C(Cl)NC(=O)NCC(N)=O + hydrogen chloride, Cl: -29.2 | -28.5
CC(=O)CNC(=O)NCC(N)=O + chlorine, ClCl -> NC(=O)CNC(=O)NCC(=O)CCl + hydrogen chloride, Cl: -23.1 | -22.1
CC(=O)CNC(=O)NCC(N)=O + water, O -> CC(=O)CNC(=O)NCC(=O)O + ammonia, N: 2.7 | 2.3
CC(=O)CNC(=O)NCC(N)=O + hydrogen, [H][H] -> CC(O)CNC(=O)NCC(N)=O: -13.6 | -4.2
CC(=O)CNC(=O)NCC(N)=O + water, O -> CC(O)(O)CNC(=O)NCC(N)=O: -6.6 | 6.9
CC(=O)CNC(=O)NCC(N)=O + methylamine, CN -> CN=C(C)CNC(=O)NCC(N)=O + water, O: -1.8 | -0.5
CC(=O)CNC(=O)NCC(N)=O + water, O -> CC(=O)CNC(=O)O + NCC(N)=O: 4.1 | 1.8
CC(=O)CNC(=O)NCC(N)=O + methane, C -> acetone, CC(C)=O + CNC(=O)NCC(N)=O: 5.4 | 2.7
CN(C)c1ccccc1Cl + chlorine, ClCl -> CN(C)c1cc(Cl)ccc1Cl + hydrogen chloride, Cl: -29.2 | -28.8
CN(C)c1ccccc1Cl + nitric acid, O[N+](=O)[O-] -> CN(C)c1ccc([N+](=O)[O-])cc1Cl + water, O: -30.4 | -29.1
CN(C)c1ccccc1Cl + chlorine, ClCl -> CN(C)c1c(Cl)cccc1Cl + hydrogen chloride, Cl: -25.0 | -25.2
CN(C)c1ccccc1Cl + nitric acid, O[N+](=O)[O-] -> CN(C)c1cccc([N+](=O)[O-])c1Cl + water, O: -23.7 | -22.4
CN(C)c1ccccc1Cl + chlorine, ClCl -> CN(CCl)c1ccccc1Cl + hydrogen chloride, Cl: -33.8 | -33.4
COC(=O)C(C)(C)CC1CC1 + chlorine, ClCl -> COC(=O)C(C)(C)CC1(Cl)CC1 + hydrogen chloride, Cl: -29.1 | -27.9
COC(=O)C(C)(C)CC1CC1 + water, O -> CC(C)(CC1CC1)C(=O)O + methanol, CO: 5.2 | 3.9
COC(=O)C(C)(C)CC1CC1 + chlorine, ClCl -> COC(=O)C(C)(C)C(Cl)C1CC1 + hydrogen chloride, Cl: -30.5 | -29.6
COC(=O)C(C)(C)CC1CC1 + hydrogen, [H][H] -> CCCCC(C)(C)C(=O)OC: -35.6 | -28.3
COC(=O)C(C)(C)CC1CC1 + hydrogen, [H][H] -> COC(=O)C(C)(C)CC(C)C: -36.3 | -28.1
COC(=O)C(C)(C)CC1CC1 + methane, C -> CC(C)CC1CC1 + methyl acetate, COC(C)=O: 4.5 | 0.9
COC(=O)C(C)(C)CC1CC1 + methane, C -> ethylcyclopropane, CCC1CC1 + COC(=O)C(C)C: 5.1 | 2.0